Reaction enthalpies from bond strengths (computed, isolated molecules, 298.15 K, bond dissociation enthalpies in kcal/mol, machine-learned potential, ±0.6 kcal/mol)

CC(=O)Oc1cccc(C=CCCN)c1 + Br (hydrogen bromide) -> NCCBr + C=Cc1cccc(OC(C)=O)c1: ΔH 5.9 kcal/mol
  broken: C-C in CC(=O)Oc1cccc(C=CCCN)c1 102.0, Br-H in Br (hydrogen bromide) 87.2
  formed: C-Br in NCCBr 72.3, C-H in C=Cc1cccc(OC(C)=O)c1 111.0

O=C(O)C(Br)c1ccccc1 + O (water) -> OO (hydrogen peroxide) + O=CC(Br)c1ccccc1: ΔH 85.6 kcal/mol
  broken: O-C in O=C(O)C(Br)c1ccccc1 107.0, O-H in O (water) 118.6
  formed: O-O in OO (hydrogen peroxide) 50.1, C-H in O=CC(Br)c1ccccc1 89.9

CC(=O)NC1CCSCC2CCSCC21 + Br (hydrogen bromide) -> CC(=O)Br + NC1CCSCC2CCSCC12: ΔH 17.7 kcal/mol
  broken: C-N in CC(=O)NC1CCSCC2CCSCC21 99.2, Br-H in Br (hydrogen bromide) 87.2
  formed: C-Br in CC(=O)Br 69.3, N-H in NC1CCSCC2CCSCC12 99.4